## Computed reaction thermochemistry (gas phase, 298.15 K, ±2 to 5 kJ/mol)

reaction: type, ΔH (kJ/mol), ΔG (kJ/mol)
CN=CCP(C)C + hydrogen ([H][H]) = CNCCP(C)C: hydrogenation of the C=N bond, -77.6, -39.5
CN=CCP(C)C + chlorine (ClCl) = CN=CC(Cl)P(C)C + hydrogen chloride (Cl): chlorination of a saturated carbon, -116.2, -113.5
O=C1CCC(Cl)CC1C1CC1 + hydrogen ([H][H]) = CC(C)C1CC(Cl)CCC1=O: opening of the three-membered ring with hydrogen, -153.3, -118.6
O=C1CCC(Cl)CC1C1CC1 + methylamine (CN) = CN=C1CCC(Cl)CC1C1CC1 + water (O): imine formation with methylamine, -0.3, 4.8
NN1CCOC(c2ccccc2)C1 + chlorine (ClCl) = NN1CCOC(c2ccc(Cl)cc2)C1 + hydrogen chloride (Cl): chlorination of the aromatic ring, -123.4, -121.1
NN1CCOC(c2ccccc2)C1 + nitric acid (O[N+](=O)[O-]) = NN1CCOC(c2ccccc2[N+](=O)[O-])C1 + water (O): nitration of the aromatic ring with nitric acid, -99.9, -92.2
COc1ccc(CC(=O)ON=C[SiH3])cc1 + nitric acid (O[N+](=O)[O-]) = COc1ccc(CC(=O)ON=C[SiH3])c([N+](=O)[O-])c1 + water (O): nitration of the aromatic ring with nitric acid, -120.6, -114.5
COc1ccc(CC(=O)ON=C[SiH3])cc1 + chlorine (ClCl) = COc1ccc(C(Cl)C(=O)ON=C[SiH3])cc1 + hydrogen chloride (Cl): chlorination of a saturated carbon, -104.1, -102.6
CC(=O)Oc1ccc(OC(C)=O)[nH]1 + chlorine (ClCl) = CC(=O)Oc1ccc(OC(=O)CCl)[nH]1 + hydrogen chloride (Cl): chlorination of a saturated carbon, -93.6, -91.6
CC(=O)Oc1ccc(OC(C)=O)[nH]1 + chlorine (ClCl) = CC(=O)Oc1cc(Cl)c(OC(C)=O)[nH]1 + hydrogen chloride (Cl): chlorination of the aromatic ring, -108.3, -108.0
CC(C)(C)c1cc(-c2ccccc2)nc(C#N)n1 + nitric acid (O[N+](=O)[O-]) = CC(C)(C)c1cc(-c2ccc([N+](=O)[O-])cc2)nc(C#N)n1 + water (O): nitration of the aromatic ring with nitric acid, -122.0, -115.7
CC(C)(C)c1cc(-c2ccccc2)nc(C#N)n1 + water (O) = CC(C)(C)c1cc(-c2ccccc2)nc(C(N)=O)n1: addition of water to the C≡N bond, -90.1, -42.9
NC(=O)c1cc(CO)cc(Cl)n1 + chlorine (ClCl) = NC(=O)c1cc(CO)c(Cl)c(Cl)n1 + hydrogen chloride (Cl): chlorination of the aromatic ring, -110.0, -106.5
NC(=O)c1cc(CO)cc(Cl)n1 + nitric acid (O[N+](=O)[O-]) = NC(=O)c1nc(Cl)cc(CO)c1[N+](=O)[O-] + water (O): nitration of the aromatic ring with nitric acid, -84.6, -74.5
C[Si](C)(C)C1CCC=C1C(F)(F)F + hydrogen chloride (Cl) = C[Si](C)(C)C1CCC(Cl)C1C(F)(F)F: addition of hydrogen chloride to the C=C bond, -64.8, -17.0
C[Si](C)(C)C1CCC=C1C(F)(F)F + methane (C) = CC1=CCCC1[Si](C)(C)C + fluoroform (FC(F)F): exchange of groups with methane, 25.2, 18.2